Conformers, computed (isolated molecules, atoms numbered as in the SMILES, hydrogens last, ±0.4 kJ/mol)

**O=C(CS)CC(O)O**

conformer	shape	energy above the lowest (kJ/mol)
1	O1-C2-C3-S4 -8°; C2-C3-S4-H11 14°; O1-C2-C5-C6 -57°; C2-C5-C6-O7 64°; C5-C6-O7-H15 -43°; hydrogen bond O7-H···O1 2.00 Å	0.0
2	O1-C2-C3-S4 -3°; C2-C3-S4-H11 -179°; O1-C2-C5-C6 -61°; C2-C5-C6-O7 64°; C5-C6-O7-H15 -42°; hydrogen bond O7-H···O1 2.01 Å	4.8
3	O1-C2-C3-S4 -95°; C2-C3-S4-H11 63°; O1-C2-C5-C6 13°; C2-C5-C6-O7 180°; C5-C6-O7-H15 171°; hydrogen bond O8-H···O1 2.08 Å	5.6
4	O1-C2-C3-S4 -96°; C2-C3-S4-H11 63°; O1-C2-C5-C6 5°; C2-C5-C6-O7 -64°; C5-C6-O7-H15 60°; hydrogen bond O7-H···O1 2.18 Å; hydrogen bond O8-H···O1 2.26 Å	6.1

**O=C(CS)C[C@@H](O)c1ccncc1**

conformer	shape	energy above the lowest (kJ/mol)
1	O1-C2-C3-S4 -108°; C2-C3-S4-H16 53°; O1-C2-C5-C6 37°; C2-C5-C6-O7 -63°; C5-C6-O7-H20 46°; hydrogen bond O7-H···O1 1.96 Å	0.0
2	O1-C2-C3-S4 115°; C2-C3-S4-H16 -63°; O1-C2-C5-C6 64°; C2-C5-C6-O7 -65°; C5-C6-O7-H20 34°; hydrogen bond O7-H···O1 2.00 Å	2.6
3	O1-C2-C3-S4 -18°; C2-C3-S4-H16 27°; O1-C2-C5-C6 -12°; C2-C5-C6-O7 63°; C5-C6-O7-H20 -62°; hydrogen bond O7-H···O1 2.08 Å	2.7
4	O1-C2-C3-S4 106°; C2-C3-S4-H16 -55°; O1-C2-C5-C6 -35°; C2-C5-C6-O7 173°; C5-C6-O7-H20 -180°	4.6

**O=C(CS)CCO**

conformer	shape	energy above the lowest (kJ/mol)
1	O1-C2-C3-S4 -96°; C2-C3-S4-H10 62°; O1-C2-C5-C6 10°; C2-C5-C6-O7 -64°; C5-C6-O7-H15 65°; hydrogen bond O7-H···O1 2.14 Å	0.0
2	O1-C2-C3-S4 -19°; C2-C3-S4-H10 25°; O1-C2-C5-C6 -11°; C2-C5-C6-O7 65°; C5-C6-O7-H15 -65°; hydrogen bond O7-H···O1 2.16 Å	3.3
3	O1-C2-C3-S4 -101°; C2-C3-S4-H10 -83°; O1-C2-C5-C6 8°; C2-C5-C6-O7 -64°; C5-C6-O7-H15 66°; hydrogen bond O7-H···O1 2.15 Å	6.1
4	O1-C2-C3-S4 2°; C2-C3-S4-H10 179°; O1-C2-C5-C6 4°; C2-C5-C6-O7 -64°; C5-C6-O7-H15 68°; hydrogen bond O7-H···O1 2.19 Å	8.1

**O=C(C[SiH3])C[C@@H](O)C1CC1**

conformer	shape	energy above the lowest (kJ/mol)
1	O1-C2-C3-Si4 86°; O1-C2-C5-C6 -11°; C2-C5-C6-O7 61°; C5-C6-O7-H19 -61°; C5-C6-C8-C9 -155°; hydrogen bond O7-H···O1 2.04 Å	0.0
2	O1-C2-C3-Si4 -89°; O1-C2-C5-C6 19°; C2-C5-C6-O7 -64°; C5-C6-O7-H19 59°; C5-C6-C8-C9 151°; hydrogen bond O7-H···O1 2.07 Å	2.5
3	O1-C2-C3-Si4 88°; O1-C2-C5-C6 5°; C2-C5-C6-O7 -58°; C5-C6-O7-H19 63°; C5-C6-C8-C9 86°; hydrogen bond O7-H···O1 2.09 Å	4.9
4	O1-C2-C3-Si4 6°; O1-C2-C5-C6 -5°; C2-C5-C6-O7 61°; C5-C6-O7-H19 -64°; C5-C6-C8-C9 -155°; hydrogen bond O7-H···O1 2.08 Å	5.4
5	O1-C2-C3-Si4 98°; O1-C2-C5-C6 81°; C2-C5-C6-O7 63°; C5-C6-O7-H19 173°; C5-C6-C8-C9 159°	6.6

**O=C(C[SiH3])C[C@@H](O)[C@H]1CO1**

conformer	shape	energy above the lowest (kJ/mol)
1	O1-C2-C3-Si4 88°; O1-C2-C5-C6 -7°; C2-C5-C6-O7 169°; C5-C6-O7-H19 77°; C5-C6-C8-C9 -150°; hydrogen bond O7-H···O10 2.21 Å	0.0
2	O1-C2-C3-Si4 -85°; O1-C2-C5-C6 4°; C2-C5-C6-O7 165°; C5-C6-O7-H19 79°; C5-C6-C8-C9 -152°; hydrogen bond O7-H···O10 2.18 Å	0.6
3	O1-C2-C3-Si4 86°; O1-C2-C5-C6 -13°; C2-C5-C6-O7 66°; C5-C6-O7-H19 -64°; C5-C6-C8-C9 -23°; hydrogen bond O7-H···O1 2.11 Å	1.0
4	O1-C2-C3-Si4 87°; O1-C2-C5-C6 -14°; C2-C5-C6-O7 170°; C5-C6-O7-H19 176°; C5-C6-C8-C9 106°	1.7
5	O1-C2-C3-Si4 -100°; O1-C2-C5-C6 54°; C2-C5-C6-O7 65°; C5-C6-O7-H19 -177°; C5-C6-C8-C9 104°	3.4

**O=C(C[SiH3])C[C@@H](O)[SiH3]**

conformer	shape	energy above the lowest (kJ/mol)
1	O1-C2-C3-Si4 88°; O1-C2-C5-C6 -6°; C2-C5-C6-O7 62°; C5-C6-O7-H17 -64°; hydrogen bond O7-H···O1 2.10 Å	0.0
2	O1-C2-C3-Si4 -86°; O1-C2-C5-C6 4°; C2-C5-C6-O7 60°; C5-C6-O7-H17 -67°; hydrogen bond O7-H···O1 2.14 Å	0.1
3	O1-C2-C3-Si4 86°; O1-C2-C5-C6 -7°; C2-C5-C6-O7 -67°; C5-C6-O7-H17 75°	4.5
4	O1-C2-C3-Si4 -87°; O1-C2-C5-C6 18°; C2-C5-C6-O7 -62°; C5-C6-O7-H17 58°; hydrogen bond O7-H···O1 2.05 Å	4.8
5	O1-C2-C3-Si4 6°; O1-C2-C5-C6 -2°; C2-C5-C6-O7 61°; C5-C6-O7-H17 -66°; hydrogen bond O7-H···O1 2.13 Å	5.1